Geometry and vibrations (computed, gas phase, Å, at the energy minimum)

NC(=O)/C(=C\c1ccc(Cl)cc1)C1CC1, C12H12ClNO

Vibrational wavenumbers, cm⁻¹: 37, 45, 51, 57, 94, 143, 151, 180, 234, 271, 319, 346, 371, 374, 410, 420, 479, 511, 535, 590, 640, 648, 688, 723, 738, 790, 802, 828, 845, 851, 853, 885, 923, 952, 971, 991, 1034, 1051, 1066, 1084, 1104, 1120, 1124, 1137, 1157, 1201, 1201, 1228, 1245, 1293, 1316, 1337, 1388, 1431, 1436, 1473, 1516, 1530, 1609, 1623, 1642, 1691, 1752, 3146, 3152, 3154, 3170, 3179, 3188, 3212, 3213, 3234, 3247, 3590, 3728
Zero-point energy: 5.811 eV
Entropy at 298.15 K (vibrations below 60 cm^-1 counted as 60): 504.6 J/(mol K)
Rotational constants (GHz): 1.307, 0.244, 0.219

27
C12H12ClNO
O 2.761 1.152 -0.368
H -3.930 0.372 2.231
C 0.929 -0.281 -0.862
H 2.956 -2.779 -2.133
H -0.113 -2.414 -2.374
H -1.057 3.532 2.038
H 1.073 -2.250 -3.740
C -2.551 2.011 2.242
H 1.737 -2.904 -0.782
H -2.672 -0.875 0.503
C 0.886 -2.148 -2.683
N 1.868 -0.015 1.354
C -0.684 1.852 0.747
C 1.580 -1.034 -1.964
C -0.399 -0.174 -0.714
H 2.445 0.480 2.011
C -1.121 0.598 0.311
H -1.025 -0.698 -1.429
H 2.273 -0.434 -2.538
C -2.307 0.084 0.845
C -1.392 2.560 1.710
H 0.205 2.292 0.315
Cl -3.433 2.887 3.446
C -3.021 0.777 1.814
H 1.063 -0.505 1.696
C 2.007 -2.462 -1.730
C 1.923 0.377 0.054

NC(=O)/C=C(\C(=O)O)C1CC1, C7H9NO3

Vibrational wavenumbers, cm⁻¹: 30, 54, 84, 121, 183, 242, 273, 288, 297, 382, 413, 483, 510, 582, 630, 682, 732, 776, 810, 815, 839, 877, 898, 923, 934, 972, 1051, 1069, 1088, 1114, 1130, 1156, 1201, 1235, 1292, 1344, 1413, 1435, 1474, 1496, 1517, 1632, 1676, 1720, 1795, 3149, 3153, 3166, 3188, 3200, 3234, 3250, 3611, 3752
Zero-point energy: 4.300 eV
Entropy at 298.15 K (vibrations below 60 cm^-1 counted as 60): 429.5 J/(mol K)
Rotational constants (GHz): 1.479, 0.874, 0.585

20
C7H9NO3
O 1.539 -2.545 0.097
H -0.219 -0.138 1.496
C 1.168 0.065 -1.727
C 0.359 -0.518 0.663
O 1.283 1.007 -2.472
C -1.854 1.405 -1.022
H -1.878 1.001 1.153
H 0.620 -1.583 2.948
H 1.602 -1.749 -1.256
N 0.982 -2.184 2.235
H -1.763 2.765 0.738
C 0.368 0.250 -0.444
H -2.180 2.181 -1.697
H 1.432 -3.043 2.493
O 1.701 -1.108 -2.005
C 1.018 -1.814 0.937
H -2.237 0.418 -1.232
C -1.605 1.746 0.421
H 0.109 2.352 -0.834
C -0.444 1.492 -0.491